Calculated positions (Å) and forces (meV/Å, ±9), a distorted molecule. Atoms in the order of the SMILES, hydrogens last

C=CCOC(=O)OC

Energy above the relaxed shape: 2557 meV

Positions:
C1 -2.386 0.621 1.763
C2 -1.734 0.604 0.761
C3 -0.346 1.061 1.068
O4 0.620 0.017 0.826
C5 0.938 -0.152 -0.455
O6 0.511 0.486 -1.384
O7 1.815 -1.150 -0.536
C8 2.244 -1.430 -1.872
H9 -3.689 0.210 1.440
H10 -2.486 0.783 2.720
H11 -1.938 0.347 -0.270
H12 -0.239 1.292 2.124
H13 -0.075 1.928 0.468
H14 1.394 -1.697 -2.495
H15 2.743 -0.564 -2.298
H16 2.931 -2.263 -1.784

Forces:
C1 -13196 -3231 1673
C2 7820 757 -6852
C3 1194 205 -935
O4 147 -15 -21
C5 14 19 52
O6 -24 -23 11
O7 -2 3 -17
C8 -9 -6 -8
H9 3304 1118 1124
H10 991 1165 4712
H11 -387 -33 314
H12 19 -21 -68
H13 114 65 12
H14 12 2 6
H15 -2 0 -4
H16 4 -4 0